Relaxed molecules, computed positions (Å). Atoms in the order of the SMILES, hydrogens last

**Cc1ccc(N2C[C@H]2CF)cc1**

24
Cc1ccc(N2C[C@H]2CF)cc1
C -2.07 -0.41 3.19
C -1.11 -0.15 2.06
C 0.05 -0.90 1.91
C 0.95 -0.64 0.88
C 0.70 0.39 -0.03
N 1.64 0.73 -1.02
C 2.29 -0.33 -1.77
C 1.32 0.58 -2.44
C 0.01 0.01 -2.88
F -0.92 1.02 -3.04
C -0.47 1.15 0.11
C -1.36 0.87 1.14
H -1.80 0.18 4.07
H -3.09 -0.15 2.91
H -2.05 -1.46 3.48
H 0.27 -1.70 2.61
H 1.86 -1.22 0.79
H 3.35 -0.22 -1.95
H 1.95 -1.35 -1.59
H 1.69 1.38 -3.06
H -0.38 -0.70 -2.15
H 0.12 -0.48 -3.85
H -0.67 1.94 -0.60
H -2.26 1.46 1.22

Bonds of each atom but hydrogen, with their lengths:
C1: C2 1.51, H13 1.09, H14 1.09, H15 1.09
C2: C1 1.51, C3 1.39, C12 1.40
C3: C2 1.39, C4 1.39, H16 1.09
C4: C3 1.39, C5 1.40, H17 1.08
C5: C4 1.40, N6 1.41, C11 1.40
N6: C5 1.41, C7 1.45, C8 1.46
C7: N6 1.45, C8 1.49, H18 1.08, H19 1.09
C8: N6 1.46, C7 1.49, C9 1.49, H20 1.08
C9: C8 1.49, F10 1.38, H21 1.09, H22 1.09
F10: C9 1.38
C11: C5 1.40, C12 1.39, H23 1.08
C12: C2 1.40, C11 1.39, H24 1.08

**CP(C)/C=C\[C@H](O)C1CC1**

25
CP(C)/C=C\[C@H](O)C1CC1
C -0.14 -1.20 -2.49
P 0.34 0.41 -1.76
C 1.64 0.88 -2.96
C 1.42 -0.21 -0.43
C 1.21 -0.04 0.88
C 0.08 0.72 1.50
O 0.59 1.66 2.45
C -0.85 -0.19 2.24
C -2.26 0.25 2.46
C -1.96 -0.83 1.46
H -0.65 -1.03 -3.43
H 0.72 -1.85 -2.66
H -0.83 -1.71 -1.82
H 1.18 1.11 -3.92
H 2.37 0.08 -3.11
H 2.16 1.77 -2.62
H 2.29 -0.80 -0.74
H 1.91 -0.47 1.59
H -0.49 1.24 0.73
H 1.21 2.23 1.99
H -0.39 -0.78 3.02
H -2.74 -0.03 3.39
H -2.54 1.22 2.08
H -2.05 -0.58 0.42
H -2.24 -1.85 1.71

Bonds of each atom but hydrogen, with their lengths:
C1: P2 1.83, H11 1.08, H12 1.09, H13 1.09
P2: C1 1.83, C3 1.83, C4 1.82
C3: P2 1.83, H14 1.09, H15 1.09, H16 1.09
C4: P2 1.82, C5 1.34, H17 1.10
C5: C4 1.34, C6 1.50, H18 1.09
C6: C5 1.50, O7 1.43, C8 1.50, H19 1.09
O7: C6 1.43, H20 0.96
C8: C6 1.50, C9 1.49, C10 1.50, H21 1.08
C9: C8 1.49, C10 1.50, H22 1.08, H23 1.08
C10: C8 1.50, C9 1.50, H24 1.07, H25 1.09

C6 [C@H]: H19, O7, C8 anticlockwise seen from C5
C4=C5 Z: P2 and C6 on the same side